**Conformers of C=COCC(=C)c1ccc(C(F)(F)F)cc1, computed (isolated molecules, atoms numbered as in the SMILES, hydrogens last, ±0.1 kcal/mol)**

conformer	shape	energy above the lowest (kcal/mol)
1	C1-C2-O3-C4 1°; C2-O3-C4-C5 176°; O3-C4-C5-C6 127°; C4-C5-C7-C8 -26°; C9-C10-C11-F12 -165°	0.00
2	C1-C2-O3-C4 0°; C2-O3-C4-C5 -180°; O3-C4-C5-C6 -102°; C4-C5-C7-C8 151°; C9-C10-C11-F12 -96°	0.08
3	C1-C2-O3-C4 1°; C2-O3-C4-C5 -180°; O3-C4-C5-C6 -102°; C4-C5-C7-C8 151°; C9-C10-C11-F12 -160°	0.08
4	C1-C2-O3-C4 -1°; C2-O3-C4-C5 -180°; O3-C4-C5-C6 -2°; C4-C5-C7-C8 -42°; C9-C10-C11-F12 145°	0.31
5	C1-C2-O3-C4 0°; C2-O3-C4-C5 71°; O3-C4-C5-C6 -143°; C4-C5-C7-C8 32°; C9-C10-C11-F12 -21°	0.43